## Heats of reaction (calculated, gas phase, 298.15 K, ±0.6 kcal/mol)

reaction	heat of reaction (kcal/mol)
ClC1NC2CCCC12 + chlorine (ClCl) → ClC1CCC2C(Cl)NC12 + hydrogen chloride (Cl)	-31.7